Proton affinities (calculated, isolated molecules, 298.15 K, machine-learned potential, ±2 kJ/mol)

O=CC1CCC(Cl)CN1:

{"ion_formed": "O=CC1CCC(Cl)C[NH2+]1", "atom": "N", "proton_affinity_kj_per_mol": 927.8}

CC(=O)Oc1ccc2ccc(C(F)(F)F)cc2n1:

{"ion_formed": "CC(=O)Oc1ccc2ccc(C(F)(F)F)cc2[nH+]1", "atom": "N", "proton_affinity_kj_per_mol": 936.9}

O=Cc1ccc(S)o1:

{"ion_formed": "[OH+]=Cc1ccc(S)o1", "atom": "O", "proton_affinity_kj_per_mol": 874.0}
{"ion_formed": "O=Cc1ccc([SH2+])o1", "atom": "S", "proton_affinity_kj_per_mol": 737.7}

COc1ccc2ccc(C(=O)O)nc2c1:

{"ion_formed": "COc1ccc2ccc(C(=O)O)[nH+]c2c1", "atom": "N", "proton_affinity_kj_per_mol": 952.4}
{"ion_formed": "COc1ccc2ccc(C(O)=[OH+])nc2c1", "atom": "O", "proton_affinity_kj_per_mol": 869.2}
{"ion_formed": "C[OH+]c1ccc2ccc(C(=O)O)nc2c1", "atom": "O", "proton_affinity_kj_per_mol": 752.6}

O=CCNC(=O)NCO:

{"ion_formed": "O=CCNC(=[OH+])NCO", "atom": "O", "proton_affinity_kj_per_mol": 902.0}

CC(=O)Cc1ccco1:

{"ion_formed": "CC(=[OH+])Cc1ccco1", "atom": "O", "proton_affinity_kj_per_mol": 848.1}

CC(=O)Oc1ccc2ccoc2c1:

{"ion_formed": "CC(=O)[OH+]c1ccc2ccoc2c1", "atom": "O", "proton_affinity_kj_per_mol": 766.4}

C=CC(SC=CC#N)C(C)C:

{"ion_formed": "C=CC(SC=CC#[NH+])C(C)C", "atom": "N", "proton_affinity_kj_per_mol": 849.2}
{"ion_formed": "C=CC([SH+]C=CC#N)C(C)C", "atom": "S", "proton_affinity_kj_per_mol": 806.7}

COC(=O)C1CC(F)CCC1=O:

{"ion_formed": "COC(=[OH+])C1CC(F)CCC1=O", "atom": "O", "proton_affinity_kj_per_mol": 880.0}
{"ion_formed": "COC(=O)C1CC(F)CCC1=[OH+]", "atom": "O", "proton_affinity_kj_per_mol": 879.4}

CN(C)CC(=O)Nc1cccc(F)c1:

{"ion_formed": "C[NH+](C)CC(=O)Nc1cccc(F)c1", "atom": "N", "proton_affinity_kj_per_mol": 950.6}